Computed conformers (gas phase, atoms numbered as in the SMILES, hydrogens last, ±0.1 kcal/mol)

C[C@H]1C[C@H]2CCCC[C@H]2[C@@H](C(N)=O)C1

conformer: shape | relative energy (kcal/mol)
- 1: C9-C10-C11-N12 -69°; C10-C11-N12-H32 -178°; C1 on C2 equatorial; C5 on C4 equatorial; C8 on C9 axial; C11 on C10 equatorial; C3 on C4 axial; C10 on C9 equatorial | 0.00
- 2: C9-C10-C11-N12 122°; C10-C11-N12-H32 180°; C1 on C2 equatorial; C5 on C4 equatorial; C8 on C9 axial; C11 on C10 equatorial; C3 on C4 axial; C10 on C9 equatorial | 0.18

C[C@H]1C[C@@H]2CCCC[C@H]2[C@@H](C(N)=O)C1

- 1: C9-C10-C11-N12 -109°; C10-C11-N12-H32 176° | 0.00
- 2: C9-C10-C11-N12 104°; C10-C11-N12-H32 5° | 2.02
- 3: C9-C10-C11-N12 77°; C10-C11-N12-H32 -178° | 2.13

C[C@H]1C[C@H]2CCCC[C@@H]2N1

- 1: C3 on C4 equatorial; N10 on C9 equatorial | 0.00
- 2: differs in other angles | 5.90

C[C@H]1C[C@@H]2CCCC[C@@H]2N1

- 1: C3 on C4 equatorial; N10 on C9 axial | 0.00
- 2: differs in other angles | 3.35
- 3: differs in other angles | 3.87
- 4: differs in other angles | 4.58

C[C@H]1C[C@H]2CCCO[C@H]2[C@H]1C[C@]1(C(=O)O)[C@@H](F)C[C@@H]1B(O)OC=O

- 1: C9-C10-C11-C12 -53°; C10-C11-C12-C13 -54°; C11-C12-C13-O14 136°; C12-C13-O15-H42 -177°; C18-C19-B20-O21 100°; C3 on C4 axial; C10 on C9 equatorial | 0.00
- 2: C9-C10-C11-C12 -148°; C10-C11-C12-C13 73°; C11-C12-C13-O14 -2°; C12-C13-O15-H42 179°; C18-C19-B20-O21 -13°; C3 on C4 axial; C10 on C9 equatorial; hydrogen bond O21-H···O24 1.90 Å | 1.00
- 3: C9-C10-C11-C12 -142°; C10-C11-C12-C13 -54°; C11-C12-C13-O14 110°; C12-C13-O15-H42 -180°; C18-C19-B20-O21 -17°; C3 on C4 axial; C10 on C9 equatorial; hydrogen bond O21-H···O24 1.89 Å | 1.29
- 4: C9-C10-C11-C12 -148°; C10-C11-C12-C13 -56°; C11-C12-C13-O14 -72°; C12-C13-O15-H42 -178°; C18-C19-B20-O21 164°; C3 on C4 axial; C10 on C9 equatorial | 4.82

C[C@H]1C[C@H]2CCCO[C@H]2[C@@H]1C[C@@]1(C(=O)O)[C@@H](F)C[C@@H]1B(O)OC=O

- 1: C9-C10-C11-C12 85°; C10-C11-C12-C13 -51°; C11-C12-C13-O14 -91°; C12-C13-O15-H42 -175°; C18-C19-B20-O21 -37°; C3 on C4 axial; C10 on C9 equatorial; hydrogen bond O21-H···O24 1.90 Å | 0.00
- 2: C9-C10-C11-C12 160°; C10-C11-C12-C13 63°; C11-C12-C13-O14 -125°; C12-C13-O15-H42 177°; C18-C19-B20-O21 -23°; C3 on C4 axial; C10 on C9 equatorial | 2.30
- 3: C9-C10-C11-C12 103°; C10-C11-C12-C13 58°; C11-C12-C13-O14 75°; C12-C13-O15-H42 179°; C18-C19-B20-O21 131°; C3 on C4 equatorial; C10 on C9 axial; hydrogen bond O21-H···O24 1.91 Å | 2.41
- 4: C9-C10-C11-C12 51°; C10-C11-C12-C13 47°; C11-C12-C13-O14 -148°; C12-C13-O15-H42 177°; C18-C19-B20-O21 -20° | 4.56
- 5: C9-C10-C11-C12 171°; C10-C11-C12-C13 -50°; C11-C12-C13-O14 -148°; C12-C13-O15-H42 177°; C18-C19-B20-O21 1°; C3 on C4 equatorial; C10 on C9 axial | 6.12